**Computed vibrations (gas phase, harmonic)**

**NC(=O)CCCCOS(=O)(=O)O, C5H11NO5S**

Harmonic vibrations (cm^-1): 70, 80, 113, 138, 144, 180, 196, 247, 274, 330, 398, 418, 428, 486, 491, 538, 548, 558, 569, 612, 708, 763, 766, 808, 841, 885, 925, 950, 984, 1019, 1062, 1096, 1115, 1152, 1214, 1234, 1239, 1283, 1316, 1337, 1351, 1390, 1400, 1430, 1440, 1461, 1487, 1490, 1499, 1528, 1649, 1723, 3046, 3052, 3057, 3074, 3090, 3100, 3122, 3134, 3219, 3576, 3709
Zero-point energy: 115.1 kcal/mol
Entropy at 298.15 K (vibrations below 60 cm^-1 counted as 60): 449.7 J/(mol K)
Rotational constants (GHz): 1.307, 0.701, 0.571

**NCCCCCBr, C5H12BrN**

Harmonic vibrations (cm^-1): 48, 61, 113, 134, 152, 239, 251, 340, 384, 504, 587, 744, 788, 843, 857, 929, 985, 1020, 1059, 1078, 1099, 1118, 1157, 1196, 1257, 1271, 1294, 1329, 1334, 1342, 1372, 1417, 1439, 1480, 1487, 1495, 1509, 1527, 1660, 2973, 3013, 3016, 3020, 3060, 3065, 3075, 3090, 3098, 3163, 3501, 3587
Zero-point energy: 106.6 kcal/mol
Entropy at 298.15 K (vibrations below 60 cm^-1 counted as 60): 408.4 J/(mol K)
Rotational constants (GHz): 5.104, 0.474, 0.447

**NCCCCCC1CC1, C8H17N**

Harmonic vibrations (cm^-1): 45, 57, 77, 106, 137, 162, 189, 260, 268, 331, 378, 472, 488, 736, 752, 780, 802, 832, 846, 866, 916, 942, 981, 1026, 1044, 1046, 1054, 1073, 1082, 1087, 1106, 1132, 1142, 1202, 1218, 1230, 1246, 1267, 1306, 1316, 1333, 1338, 1367, 1396, 1402, 1412, 1432, 1473, 1487, 1489, 1494, 1507, 1516, 1519, 1665, 3007, 3010, 3012, 3022, 3036, 3037, 3043, 3055, 3073, 3085, 3140, 3145, 3151, 3226, 3239, 3495, 3579
Zero-point energy: 151.8 kcal/mol
Entropy at 298.15 K (vibrations below 60 cm^-1 counted as 60): 435.8 J/(mol K)
Rotational constants (GHz): 7.209, 0.424, 0.415

**NCCCCCP(=O)(O)O, C5H14NO3P**

Harmonic vibrations (cm^-1): 42, 103, 133, 159, 168, 196, 217, 235, 286, 306, 338, 372, 417, 434, 462, 500, 552, 700, 739, 799, 831, 880, 886, 897, 931, 968, 979, 1026, 1040, 1050, 1080, 1108, 1118, 1146, 1203, 1209, 1278, 1281, 1310, 1326, 1338, 1353, 1376, 1390, 1416, 1426, 1467, 1494, 1501, 1511, 1516, 1661, 3016, 3036, 3042, 3043, 3050, 3062, 3081, 3090, 3095, 3101, 3113, 3501, 3584, 3844
Zero-point energy: 129.8 kcal/mol
Entropy at 298.15 K (vibrations below 60 cm^-1 counted as 60): 437.9 J/(mol K)
Rotational constants (GHz): 1.696, 0.849, 0.688

**NCCCCC[N+](=O)[O-], C5H12N2O2**

Harmonic vibrations (cm^-1): 31, 39, 73, 103, 144, 188, 252, 260, 330, 414, 484, 494, 631, 698, 756, 824, 850, 895, 910, 921, 971, 1033, 1070, 1092, 1126, 1151, 1186, 1199, 1255, 1301, 1317, 1348, 1356, 1374, 1387, 1415, 1424, 1431, 1483, 1484, 1488, 1506, 1515, 1613, 1666, 2980, 3018, 3031, 3052, 3060, 3080, 3085, 3097, 3107, 3171, 3511, 3592
Zero-point energy: 114.8 kcal/mol
Entropy at 298.15 K (vibrations below 60 cm^-1 counted as 60): 423.8 J/(mol K)
Rotational constants (GHz): 3.124, 0.672, 0.635

**NCCCCN[N+](=O)[O-], C4H11N3O2**

Harmonic vibrations (cm^-1): 51, 77, 98, 156, 220, 259, 318, 327, 369, 458, 481, 595, 672, 774, 799, 819, 875, 890, 919, 948, 997, 1061, 1066, 1087, 1135, 1157, 1197, 1273, 1281, 1327, 1340, 1375, 1394, 1403, 1406, 1431, 1477, 1486, 1490, 1510, 1525, 1650, 1662, 3013, 3018, 3038, 3066, 3072, 3074, 3087, 3137, 3297, 3498, 3583
Zero-point energy: 108.2 kcal/mol
Entropy at 298.15 K (vibrations below 60 cm^-1 counted as 60): 400.5 J/(mol K)
Rotational constants (GHz): 2.278, 1.260, 0.988